Reaction enthalpies from bond strengths, calculated (gas phase, 298.15 K, bond dissociation enthalpies in kcal/mol, machine-learned potential, ±0.5 kcal/mol)

N#CC1COC(=O)C1 + chlorine, ClCl → N#CC1COC(=O)C1Cl + hydrogen chloride, Cl
Broken: C-H in N#CC1COC(=O)C1 97.6, Cl-Cl in chlorine, ClCl 57.8
Formed: C-Cl in N#CC1COC(=O)C1Cl 75.9, H-Cl in hydrogen chloride, Cl 103.0
ΔH = 155.4 - 178.9 = -23.5 kcal/mol

N#CCC1COC(=O)C1 + chlorine, ClCl → N#CCCl + O=C1CC(Cl)CO1
Broken: C-C in N#CCC1COC(=O)C1 80.8, Cl-Cl in chlorine, ClCl 57.8
Formed: C-Cl in N#CCCl 71.1, C-Cl in O=C1CC(Cl)CO1 81.9
ΔH = 138.6 - 153.0 = -14.4 kcal/mol